# Effects of one substituent, computed (isolated molecules, 298.15 K, machine-learned potential, ±0.5 kcal/mol)

## Bond dissociation enthalpy

substituent: molecule; product; bond dissociation enthalpy (kcal/mol)
- isopropenyl: C=C(C)CC(O)(CCl)OC; C=C(C)[CH]C(O)(CCl)OC + [H]; 88.6
- 4-(trifluoromethyl)phenyl: COC(O)(CCl)Cc1ccc(C(F)(F)F)cc1; COC(O)([CH]c1ccc(C(F)(F)F)cc1)CCl + [H]; 90.8
- dimethylphosphino: COC(O)(CCl)CP(C)C; COC(O)([CH]P(C)C)CCl + [H]; 97.4
- carbamoyl: COC(O)(CCl)CC(N)=O; COC(O)([CH]C(N)=O)CCl + [H]; 99.1
- nitro: COC(O)(CCl)C[N+](=O)[O-]; COC(O)([CH][N+](=O)[O-])CCl + [H]; 101.4
- methoxymethyl: COCCC(O)(CCl)OC; COC[CH]C(O)(CCl)OC + [H]; 102.6
- H: COC(C)(O)CCl; [CH2]C(O)(CCl)OC + [H]; 102.9

substituent: molecule; product; bond dissociation enthalpy (kcal/mol)
- tert-butyl: CC(C)(C)c1ccc(Br)[nH]1; CC(C)(C)c1[c]cc(Br)[nH]1 + [H]; 118.9
- phenyl: Brc1ccc(-c2ccccc2)[nH]1; Brc1c[c]c(-c2ccccc2)[nH]1 + [H]; 119.2
- isopropyl: CC(C)c1ccc(Br)[nH]1; CC(C)c1[c]cc(Br)[nH]1 + [H]; 119.2
- aminomethyl: NCc1ccc(Br)[nH]1; NCc1[c]cc(Br)[nH]1 + [H]; 119.2
- acetyl: CC(=O)c1ccc(Br)[nH]1; CC(=O)c1[c]cc(Br)[nH]1 + [H]; 119.2
- benzyl: Brc1ccc(Cc2ccccc2)[nH]1; Brc1c[c]c(Cc2ccccc2)[nH]1 + [H]; 119.3
- hydroxymethyl: OCc1ccc(Br)[nH]1; OCc1[c]cc(Br)[nH]1 + [H]; 119.3
- H: Brc1ccc[nH]1; Brc1c[c]c[nH]1 + [H]; 119.4
- vinyl: C=Cc1ccc(Br)[nH]1; C=Cc1[c]cc(Br)[nH]1 + [H]; 119.5
- methylthio: CSc1ccc(Br)[nH]1; CSc1[c]cc(Br)[nH]1 + [H]; 119.6
- formyl: O=Cc1ccc(Br)[nH]1; O=Cc1[c]cc(Br)[nH]1 + [H]; 119.7
- mercapto: Sc1ccc(Br)[nH]1; Sc1[c]cc(Br)[nH]1 + [H]; 119.9
- acetamido: CC(=O)Nc1ccc(Br)[nH]1; CC(=O)Nc1[c]cc(Br)[nH]1 + [H]; 120.0
- methoxycarbonyl: COC(=O)c1ccc(Br)[nH]1; COC(=O)c1[c]cc(Br)[nH]1 + [H]; 120.2
- hydroxy: Oc1ccc(Br)[nH]1; Oc1[c]cc(Br)[nH]1 + [H]; 120.2
- carboxy: O=C(O)c1ccc(Br)[nH]1; O=C(O)c1[c]cc(Br)[nH]1 + [H]; 120.3
- cyano: N#Cc1ccc(Br)[nH]1; N#Cc1[c]cc(Br)[nH]1 + [H]; 120.6
- methylsulfonyl: CS(=O)(=O)c1ccc(Br)[nH]1; CS(=O)(=O)c1[c]cc(Br)[nH]1 + [H]; 120.6
- acetoxy: CC(=O)Oc1ccc(Br)[nH]1; CC(=O)Oc1[c]cc(Br)[nH]1 + [H]; 120.8
- fluoro: Fc1ccc(Br)[nH]1; Fc1[c]cc(Br)[nH]1 + [H]; 121.3

## Deprotonation enthalpy

substituent: molecule; product; deprotonation enthalpy (kcal/mol)
- nitro: N#Cc1ccc2c([N+](=O)[O-])c[nH]c2c1; N#Cc1ccc2c([N+](=O)[O-])c[n-]c2c1; 316.3
- cyano: N#Cc1ccc2c(C#N)c[nH]c2c1; N#Cc1ccc2c(C#N)c[n-]c2c1; 319.9
- formyl: N#Cc1ccc2c(C=O)c[nH]c2c1; N#Cc1ccc2c(C=O)c[n-]c2c1; 322.9
- carboxy: N#Cc1ccc2c(C(=O)O)c[nH]c2c1; N#Cc1ccc2c(C(=O)O)c[n-]c2c1; 324.6
- trifluoromethyl: N#Cc1ccc2c(C(F)(F)F)c[nH]c2c1; N#Cc1ccc2c(C(F)(F)F)c[n-]c2c1; 324.9
- methoxycarbonyl: COC(=O)c1c[nH]c2cc(C#N)ccc12; COC(=O)c1c[n-]c2cc(C#N)ccc12; 326.2
- bromo: N#Cc1ccc2c(Br)c[nH]c2c1; N#Cc1ccc2c(Br)c[n-]c2c1; 328.5
- acetamido: CC(=O)Nc1c[nH]c2cc(C#N)ccc12; CC(=O)Nc1c[n-]c2cc(C#N)ccc12; 329.1
- chloro: N#Cc1ccc2c(Cl)c[nH]c2c1; N#Cc1ccc2c(Cl)c[n-]c2c1; 329.2
- methylthio: CSc1c[nH]c2cc(C#N)ccc12; CSc1c[n-]c2cc(C#N)ccc12; 330.4
- phenyl: N#Cc1ccc2c(-c3ccccc3)c[nH]c2c1; N#Cc1ccc2c(-c3ccccc3)c[n-]c2c1; 331.1
- acetoxy: CC(=O)Oc1c[nH]c2cc(C#N)ccc12; CC(=O)Oc1c[n-]c2cc(C#N)ccc12; 331.4
- hydroxymethyl: N#Cc1ccc2c(CO)c[nH]c2c1; N#Cc1ccc2c(CO)c[n-]c2c1; 331.9
- aminomethyl: N#Cc1ccc2c(CN)c[nH]c2c1; N#Cc1ccc2c(CN)c[n-]c2c1; 334.5
- H: N#Cc1ccc2cc[nH]c2c1; N#Cc1ccc2cc[n-]c2c1; 336.3
- tert-butyl: CC(C)(C)c1c[nH]c2cc(C#N)ccc12; CC(C)(C)c1c[n-]c2cc(C#N)ccc12; 336.4
- ethyl: CCc1c[nH]c2cc(C#N)ccc12; CCc1c[n-]c2cc(C#N)ccc12; 337.0
- dimethylamino: CN(C)c1c[nH]c2cc(C#N)ccc12; CN(C)c1c[n-]c2cc(C#N)ccc12; 337.1
- methoxy: COc1c[nH]c2cc(C#N)ccc12; COc1c[n-]c2cc(C#N)ccc12; 337.2
- methyl: Cc1c[nH]c2cc(C#N)ccc12; Cc1c[n-]c2cc(C#N)ccc12; 337.6